Computed electron affinities of radicals (isolated molecules, 298.15 K, from a machine-learned potential, ±0.5 kcal/mol)

radical: anion | electron affinity (kcal/mol)
- [NH]Cc1cccc2ccc(CO)cc12: [NH-]Cc1cccc2ccc(CO)cc12 | 29.2
- NCc1cccc2ccc(C[O])cc12: NCc1cccc2ccc(C[O-])cc12 | 54.9
- N#C[CH]CCCC#N: N#C[CH-]CCCC#N | 42.7
- [CH2]C(=O)c1cncc(N)c1: [CH2-]C(=O)c1cncc(N)c1 | 50.8
- CC(=O)c1cncc([NH])c1: CC(=O)c1cncc([NH-])c1 | 51.0
- C[Si](C)(C)c1cc([NH])ccn1: C[Si](C)(C)c1cc([NH-])ccn1 | 53.9
- [CH2]C(=O)OCNC(=O)CC(C)C: [CH2-]C(=O)OCNC(=O)CC(C)C | 51.2
- CC(=O)OC[N]C(=O)CC(C)C: CC(=O)OC[N-]C(=O)CC(C)C | 71.0
- CC(=O)OCNC(=O)[CH]C(C)C: CC(=O)OCNC(=O)[CH-]C(C)C | 40.5
- CC(C)N1CCOC(C[NH])C1: CC(C)N1CCOC(C[NH-])C1 | 21.4
- [CH2]C(=O)OC1CCN(C(=O)O)CC1: [CH2-]C(=O)OC1CCN(C(=O)O)CC1 | 46.0
- CC(=O)OC1CCN(C([O])=O)CC1: CC(=O)OC1CCN(C(=O)[O-])CC1 | 80.7
- COC(=O)C1=NC(C(N)=O)=C[N]1: COC(=O)c1nc(C(N)=O)c[n-]1 | 84.5
- [NH]C1NCCC1C=NO: [NH-]C1NCCC1C=NO | 32.2
- NC1[N]CCC1C=NO: NC1[N-]CCC1C=NO | 28.3
- NC1NCCC1C=N[O]: NC1NCCC1C=N[O-] | 39.4
- CSc1nc([N]C(C)=O)co1: CSc1nc([N-]C(C)=O)co1 | 62.8
- [CH2]C(=O)Nc1coc(SC)n1: [CH2-]C(=O)Nc1coc(SC)n1 | 44.6